# Enthalpies of isomers, calculated (isolated molecules, 298.15 K)

## C10H19NO2Si (±0.6 kcal/mol)

| isomer | enthalpy above the lowest of these (kcal/mol) |
| --- | --- |
| C=CO[C@H](/C=C\NC(C)=O)[Si](C)(C)C | 54.8 |
| C=C[C@H](N/C=C\C(=O)OC)[Si](C)(C)C | 50.2 |
| C=C[C@H](N/C=C\CC(=O)O)[Si](C)(C)C | 47.9 |
| C[Si](C)(C)[C@H]1CC[C@@H]2[C@H]1CN2C(=O)O | 28.8 |
| CC(C)[C@H]1C(=O)NC(=O)[C@@H]1[Si](C)(C)C | 0.0 |

## C11H13NO4S (±0.3 kcal/mol)

| isomer | enthalpy above the lowest of these (kcal/mol) |
| --- | --- |
| CS(=O)(=O)/C=N\OC(=O)CCc1ccccc1 | 1.3 |
| CS(=O)(=O)/C=N/OC(=O)CCc1ccccc1 | 0.0 |

## C12H12O3 (±0.7 kcal/mol)

| isomer | enthalpy above the lowest of these (kcal/mol) |
| --- | --- |
| CC(=O)OCC=C=COc1ccccc1 | 52.0 |
| O=C(O)[C@H]1C[C@@H]1/C=C\Oc1ccccc1 | 31.0 |
| COC(=O)CC(=C=O)c1ccc(C)cc1 | 19.5 |
| CC(=O)[C@H]1C[C@@H](c2ccccc2)C(=O)O1 | 0.0 |

## C8H11N (±0.19 kcal/mol)

| isomer | enthalpy above the lowest of these (kcal/mol) |
| --- | --- |
| C=C[C@H]1CCC[C@@H]1C#N | 0.0 |
| C=C[C@H]1CCC[C@H]1C#N | 0.0 |

## C7H10FNO (±0.2 kcal/mol)

| isomer | enthalpy above the lowest of these (kcal/mol) |
| --- | --- |
| CC(=O)N/C=C/C=C\CF | 1.7 |
| CC(=O)N/C=C\C=C/CF | 1.3 |
| CC(=O)N/C=C\C=C\CF | 0.6 |
| CC(=O)N/C=C/C=C/CF | 0.0 |

## C16H13NO2 (±0.3 kcal/mol)

| isomer | enthalpy above the lowest of these (kcal/mol) |
| --- | --- |
| COc1cccc(C#Cc2ccccc2)c1/C=N\O | 0.9 |
| COc1cccc(C#Cc2ccccc2)c1/C=N/O | 0.0 |

## C17H24N2S (±0.3 kcal/mol)

| isomer | enthalpy above the lowest of these (kcal/mol) |
| --- | --- |
| C=Cc1ccsc1N[C@H]1CC[C@H]2C[C@@H]3NC[C@H]3C[C@H]2C1 | 12.6 |
| C=Cc1ccsc1N[C@H]1CC[C@H]2C[C@@H]3NC[C@H]3C[C@@H]2C1 | 9.3 |
| C=Cc1ccsc1N[C@H]1CC[C@H]2C[C@H]3NC[C@H]3C[C@H]2C1 | 2.3 |
| C=Cc1ccsc1N[C@H]1CC[C@H]2C[C@H]3NC[C@H]3C[C@@H]2C1 | 0.0 |

## C12H13NO5 (±0.8 kcal/mol)

| isomer | enthalpy above the lowest of these (kcal/mol) |
| --- | --- |
| COCC(=O)CCC(=O)c1ccc([N+](=O)[O-])cc1 | 91.7 |
| O=C(OCc1ccc([N+](=O)[O-])cc1)OCC1CC1 | 91.1 |
| COC(=O)C(NC(=O)c1ccccc1)C(=O)OC | 0.0 |